**Enthalpies of homolysis, computed (isolated molecules, 298.15 K, from a machine-learned potential, ±0.4 kcal/mol)**

**N#CCCB(O)O**

| bond | radicals formed | enthalpy of homolysis (kcal/mol) |
| --- | --- | --- |
| C-C | [CH2]C#N + [CH2]B(O)O | 79.4 |
| C-H | N#C[CH]CB(O)O + [H] | 91.6 |
| C-H | N#CC[CH]B(O)O + [H] | 95.7 |
| C-B | [CH2]CC#N + O[B]O | 105.2 |
| O-H | N#CCCB([O])O + [H] | 115.8 |
| C-C | [C]#N + [CH2]CB(O)O | 120.4 |
| B-O | N#CCC[B]O + [OH] | 149.9 |

**N#CCCC#N**

| bond | radicals formed | enthalpy of homolysis (kcal/mol) |
| --- | --- | --- |
| C-C | [CH2]C#N + [CH2]C#N | 73.9 |
| C-H | N#C[CH]CC#N + [H] | 94.5 |
| C-C | [C]#N + [CH2]CC#N | 119.0 |

**N#CCCCC#N**

| bond | radicals formed | enthalpy of homolysis (kcal/mol) |
| --- | --- | --- |
| C-C | [CH2]C#N + [CH2]CC#N | 84.0 |
| C-H | N#C[CH]CCC#N + [H] | 93.9 |
| C-H | N#CC[CH]CC#N + [H] | 102.2 |
| C-C | [C]#N + [CH2]CCC#N | 120.6 |

**N#CCCCC=O**

| bond | radicals formed | enthalpy of homolysis (kcal/mol) |
| --- | --- | --- |
| C-C | [CH2]C#N + [CH2]CC=O | 84.0 |
| C-C | [CH2]CCC#N + [CH]=O | 84.7 |
| C-C | [CH2]CC#N + [CH2]C=O | 84.9 |
| C-H | N#CCCC[C]=O + [H] | 90.2 |
| C-H | N#CCC[CH]C=O + [H] | 92.3 |
| C-H | N#C[CH]CCC=O + [H] | 93.7 |
| C-H | N#CC[CH]CC=O + [H] | 100.8 |
| C-C | [C]#N + [CH2]CCC=O | 122.0 |

**N#CCCCCCO**

| bond | radicals formed | enthalpy of homolysis (kcal/mol) |
| --- | --- | --- |
| C-C | [CH2]C#N + [CH2]CCCO | 83.9 |
| C-C | [CH2]CCCC#N + [CH2]O | 86.4 |
| C-C | [CH2]CCC#N + [CH2]CO | 89.9 |
| C-C | [CH2]CC#N + [CH2]CCO | 91.0 |
| C-H | N#C[CH]CCCCO + [H] | 93.2 |
| C-O | [CH2]CCCCC#N + [OH] | 94.4 |
| C-H | N#CCCCC[CH]O + [H] | 94.9 |
| C-H | N#CCC[CH]CCO + [H] | 98.5 |
| C-H | N#CCCC[CH]CO + [H] | 99.5 |
| C-H | N#CC[CH]CCCO + [H] | 100.0 |
| O-H | N#CCCCCC[O] + [H] | 104.9 |
| C-C | [C]#N + [CH2]CCCCO | 121.8 |

**N#CCCCCl**

| bond | radicals formed | enthalpy of homolysis (kcal/mol) |
| --- | --- | --- |
| C-C | [CH2]C#N + [CH2]CCl | 83.2 |
| C-Cl | [CH2]CCC#N + [Cl] | 85.1 |
| C-C | [CH2]CC#N + [CH2]Cl | 90.0 |
| C-H | N#C[CH]CCCl + [H] | 94.0 |
| C-H | N#CCC[CH]Cl + [H] | 98.2 |
| C-H | N#CC[CH]CCl + [H] | 100.0 |
| C-C | [C]#N + [CH2]CCCl | 121.4 |

**N#CCCCO**

| bond | radicals formed | enthalpy of homolysis (kcal/mol) |
| --- | --- | --- |
| C-C | [CH2]C#N + [CH2]CO | 84.5 |
| C-C | [CH2]CC#N + [CH2]O | 88.8 |
| C-H | N#C[CH]CCO + [H] | 93.7 |
| C-O | [CH2]CCC#N + [OH] | 95.3 |
| C-H | N#CCC[CH]O + [H] | 95.4 |
| C-H | N#CC[CH]CO + [H] | 101.7 |
| O-H | N#CCCC[O] + [H] | 105.8 |
| C-C | [C]#N + [CH2]CCO | 122.3 |

**N#CCCCc1ccccc1**

| bond | radicals formed | enthalpy of homolysis (kcal/mol) |
| --- | --- | --- |
| C-C | [CH2]CC#N + [CH2]c1ccccc1 | 79.9 |
| C-C | [CH2]C#N + [CH2]Cc1ccccc1 | 85.0 |
| C-H | N#CCC[CH]c1ccccc1 + [H] | 89.5 |
| C-H | N#C[CH]CCc1ccccc1 + [H] | 93.8 |
| C-H | N#CC[CH]Cc1ccccc1 + [H] | 100.8 |
| C-C | [CH2]CCC#N + [c]1ccccc1 | 104.1 |
| C-H | N#CCCCc1[c]cccc1 + [H] | 112.4 |
| C-H | N#CCCCc1c[c]ccc1 + [H] | 112.7 |
| C-H | N#CCCCc1cc[c]cc1 + [H] | 113.0 |
| C-C | [C]#N + [CH2]CCc1ccccc1 | 122.4 |